## Isomers of C8H11F3O3, computed (gas phase, 298.15 K, from a machine-learned potential, ±0.2 kcal/mol)

| isomer | enthalpy above the lowest of these (kcal/mol) |
| --- | --- |
| C=CO[C@H](/C=C\COC)OC(F)(F)F | 1.8 |
| C=CO[C@H](/C=C/COC)OC(F)(F)F | 0.0 |